Computed conformers (isolated molecules, atoms numbered as in the SMILES, hydrogens last, ±0.1 kcal/mol)

**OCC/C=C(\CCl)C1CC1**

conformer,shape,relative energy (kcal/mol)
1,H11-O1-C2-C3 58°; O1-C2-C3-C4 -62°; C2-C3-C4-C5 100°; C4-C5-C6-Cl7 106°; C4-C5-C8-C9 28°,0.00
2,H11-O1-C2-C3 177°; O1-C2-C3-C4 -68°; C2-C3-C4-C5 95°; C4-C5-C6-Cl7 109°; C4-C5-C8-C9 99°,0.82
3,H11-O1-C2-C3 177°; O1-C2-C3-C4 -68°; C2-C3-C4-C5 100°; C4-C5-C6-Cl7 94°; C4-C5-C8-C9 -25°,1.13
4,H11-O1-C2-C3 178°; O1-C2-C3-C4 176°; C2-C3-C4-C5 90°; C4-C5-C6-Cl7 -107°; C4-C5-C8-C9 -25°,1.20
5,H11-O1-C2-C3 173°; O1-C2-C3-C4 -63°; C2-C3-C4-C5 -108°; C4-C5-C6-Cl7 97°; C4-C5-C8-C9 27°,1.39

**N#Cc1ccc(C(=O)CC(=O)CO)cc1**

conformer,shape,relative energy (kcal/mol)
1,C5-C6-C7-O8 -12°; C6-C7-C9-C10 87°; C7-C9-C10-O11 -95°; C9-C10-C12-O13 -175°; C10-C12-O13-H22 -5°; hydrogen bond O13-H···O11 2.07 Å,0.00
2,C5-C6-C7-O8 -19°; C6-C7-C9-C10 96°; C7-C9-C10-O11 -105°; C9-C10-C12-O13 15°; C10-C12-O13-H22 -67°; hydrogen bond O13-H···O8 2.01 Å,0.24
3,C5-C6-C7-O8 -7°; C6-C7-C9-C10 -161°; C7-C9-C10-O11 107°; C9-C10-C12-O13 6°; C10-C12-O13-H22 70°; hydrogen bond O13-H···O8 2.10 Å,1.10

**CC[C@@H]1CC[C@@H](CCl)C1=O**

conformer,shape,relative energy (kcal/mol)
1,C1-C2-C3-C4 -64°; C5-C6-C7-Cl8 57°,0.00
2,C1-C2-C3-C4 -64°; C5-C6-C7-Cl8 -65°,0.09
3,C1-C2-C3-C4 58°; C5-C6-C7-Cl8 57°,0.41
4,C1-C2-C3-C4 60°; C5-C6-C7-Cl8 -65°,0.52
5,C1-C2-C3-C4 -166°; C5-C6-C7-Cl8 58°,0.63

**CC[C@@H]1CC[C@H](CCl)C1=O**

conformer,shape,relative energy (kcal/mol)
1,C1-C2-C3-C4 -72°; C5-C6-C7-Cl8 -56°,0.00
2,C1-C2-C3-C4 -74°; C5-C6-C7-Cl8 66°,0.15
3,C1-C2-C3-C4 56°; C5-C6-C7-Cl8 -53°,0.38
4,C1-C2-C3-C4 58°; C5-C6-C7-Cl8 68°,0.51
5,C1-C2-C3-C4 -175°; C5-C6-C7-Cl8 65°,0.52